## Computed isomers (isolated molecules, 298.15 K)

### C18H27N3O3 (±1.4 kJ/mol)

isomer	enthalpy above the lowest of these (kJ/mol)
Cc1nc([C@@H](C)[C@@H]2CC[C@@H]3CCCO[C@H]3CCN2)cnc1C(=O)O	0
Cc1nc([C@@H](C)[C@@H]2CC[C@@H]3CCCO[C@@H]3CCN2)cnc1C(=O)O	5
Cc1nc([C@@H](C)[C@@H]2CC[C@H]3CCCO[C@H]3CCN2)cnc1C(=O)O	6
Cc1nc([C@@H](C)[C@H]2CC[C@@H]3CCCO[C@@H]3CCN2)cnc1C(=O)O	13

### C8H16BN2O6P (±1.2 kJ/mol)

isomer	enthalpy above the lowest of these (kJ/mol)
COCO[C@@H](CO)[P@@](C)OB(O)c1[nH]ncc1O	0
COCO[C@@H](CO)[P@](C)OB(O)c1[nH]ncc1O	18

### C12H11NO4 (±1.1 kJ/mol)

isomer	enthalpy above the lowest of these (kJ/mol)
C=C[C@@H](C=O)O/C=C\c1ccc([N+](=O)[O-])cc1	0
C=C[C@@H](C=O)O/C=C/c1ccc([N+](=O)[O-])cc1	2

### C11H12O2 (±2 kJ/mol)

isomer	enthalpy above the lowest of these (kJ/mol)
Cc1ccc([C@@H](O)/C=C/C=O)cc1	0
COc1ccc(/C=C(\C)C=O)cc1	15
CC(=O)C/C=C\Oc1ccccc1	15

### C8H13N3O (±0.9 kJ/mol)

isomer	enthalpy above the lowest of these (kJ/mol)
CN[C@@]1(C#N)CC[C@@H](C(N)=O)C1	0
CN[C@@]1(C#N)CC[C@H](C(N)=O)C1	5

### C12H15BO3 (±1.1 kJ/mol)

isomer	enthalpy above the lowest of these (kJ/mol)
C=C[C@@H](OC/C=C/c1ccccc1)B(O)O	0
C=C[C@@H](OC/C=C\c1ccccc1)B(O)O	7

### C15H16N2O2S (±4 kJ/mol)

isomer	enthalpy above the lowest of these (kJ/mol)
CNc1ccnc2cccc(C(=O)O[C@@H]3CCCS3)c12	0
CCSc1ncc2c(c1[C@@H](O)c1ccncc1)CCO2	103
N#CCSc1cncc(/C=C/C(=O)[C@@H]2CCCOC2)c1	179

### C16H25N3O (±1.3 kJ/mol)

isomer	enthalpy above the lowest of these (kJ/mol)
c1ccc(OC[C@@H]2NCC[C@@H]3CCCCNC[C@H]32)nc1	0
c1ccc(OC[C@@H]2NCC[C@H]3CCCCNC[C@H]32)nc1	6
c1ccc(OC[C@@H]2NCC[C@H]3CCCCNC[C@@H]32)nc1	9
c1ccc(OC[C@@H]2NCC[C@@H]3CCCCNC[C@@H]32)nc1	12